## Conformers (calculated, gas phase, atoms numbered as in the SMILES, hydrogens last, ±0.4 kJ/mol)

### CN(C)C(=O)C(=O)[C@@H]1CO1

{"conformer": "1", "shape": "C1-N2-C4-O5 175°; N2-C4-C6-O7 -70°; C4-C6-C8-C9 36°", "delta_e_kj_per_mol": 0.0}
{"conformer": "2", "shape": "C1-N2-C4-O5 1°; N2-C4-C6-O7 -72°; C4-C6-C8-C9 35°", "delta_e_kj_per_mol": 0.0}
{"conformer": "3", "shape": "C1-N2-C4-O5 -178°; N2-C4-C6-O7 42°; C4-C6-C8-C9 -144°", "delta_e_kj_per_mol": 6.0}

### O=C(O)c1ccc(F)cc1S(=O)(=O)c1ccccn1

{"conformer": "1", "shape": "O1-C2-O3-H20 1°; O1-C2-C4-C5 141°; C9-C10-S11-O12 6°; C10-S11-C14-C15 -136°", "delta_e_kj_per_mol": 0.0}
{"conformer": "2", "shape": "O1-C2-O3-H20 0°; O1-C2-C4-C5 -142°; C9-C10-S11-O12 -4°; C10-S11-C14-C15 139°", "delta_e_kj_per_mol": 0.0}
{"conformer": "3", "shape": "O1-C2-O3-H20 177°; O1-C2-C4-C5 34°; C9-C10-S11-O12 125°; C10-S11-C14-C15 -131°; hydrogen bond O3-H···O12 1.77 Å", "delta_e_kj_per_mol": 2.0}